Computed conformers (gas phase, atoms numbered as in the SMILES, hydrogens last, machine-learned potential, ±0.1 kcal/mol)

FC(F)(F)O[C@H]1CC[C@H](C2CCC2)CC1:

conformer  shape                                                                                               relative energy (kcal/mol)
1          F1-C2-O5-C6 62°; C2-O5-C6-C7 105°; C8-C9-C10-C11 170°; O5 on C6 equatorial; C10 on C9 equatorial    0.00
2          F1-C2-O5-C6 58°; C2-O5-C6-C7 136°; C8-C9-C10-C11 -66°; O5 on C6 equatorial; C10 on C9 equatorial    1.63
3          F1-C2-O5-C6 74°; C2-O5-C6-C7 -42°; C8-C9-C10-C11 171°; O5 on C6 equatorial; C10 on C9 equatorial    2.84
4          F1-C2-O5-C6 -167°; C2-O5-C6-C7 -42°; C8-C9-C10-C11 -68°; O5 on C6 equatorial; C10 on C9 equatorial  4.46
5          F1-C2-O5-C6 -57°; C2-O5-C6-C7 101°; C8-C9-C10-C11 69°                                               6.02

CC(=O)C[C@@H]1COC(=O)[C@H]1c1cccs1:

conformer  shape                                                     relative energy (kcal/mol)
1          C1-C2-C4-C5 -175°; C2-C4-C5-C6 -65°; C8-C10-C11-C12 27°   0.00
2          C1-C2-C4-C5 178°; C2-C4-C5-C6 -72°; C8-C10-C11-C12 -21°   0.37
3          C1-C2-C4-C5 -173°; C2-C4-C5-C6 -178°; C8-C10-C11-C12 -3°  0.41
4          C1-C2-C4-C5 57°; C2-C4-C5-C6 180°; C8-C10-C11-C12 -140°   0.79
5          C1-C2-C4-C5 167°; C2-C4-C5-C6 66°; C8-C10-C11-C12 26°     0.79

CCC[C@@H](Oc1conn1)[C@@]12[C@@H]([C@H](C)CC[C@@H]1C=O)[C@@H]2O:

conformer  shape                                                                                                                       relative energy (kcal/mol)
1          C1-C2-C3-C4 62°; C2-C3-C4-O5 59°; C3-C4-O5-C6 -166°; C4-O5-C6-C7 91°; C3-C4-C11-C12 150°                                    0.00
2          C1-C2-C3-C4 173°; C2-C3-C4-O5 -47°; C3-C4-O5-C6 -160°; C4-O5-C6-C7 89°; C3-C4-C11-C12 146°                                  0.66
3          C1-C2-C3-C4 -72°; C2-C3-C4-O5 168°; C3-C4-O5-C6 -80°; C4-O5-C6-C7 0°; C3-C4-C11-C12 163°                                    1.56
4          C1-C2-C3-C4 180°; C2-C3-C4-O5 60°; C3-C4-O5-C6 62°; C4-O5-C6-C7 -169°; C3-C4-C11-C12 41°; hydrogen bond O21-H···N10 1.98 Å  2.00
5          C1-C2-C3-C4 58°; C2-C3-C4-O5 51°; C3-C4-O5-C6 82°; C4-O5-C6-C7 125°; C3-C4-C11-C12 -178°                                    3.36